**Conformers, computed (gas phase, atoms numbered as in the SMILES, hydrogens last, ±0.4 kJ/mol)**

COC[C@@H]1NC(=O)[C@@H]1CO:

conformer  shape                                                                                                       energy above the lowest (kJ/mol)
1          C1-O2-C3-C4 177°; O2-C3-C4-N5 172°; C6-C8-C9-O10 -177°; C8-C9-O10-H21 58°; hydrogen bond O10-H···O2 1.97 Å  0.00
2          C1-O2-C3-C4 177°; O2-C3-C4-N5 -69°; C6-C8-C9-O10 -36°; C8-C9-O10-H21 66°                                    2.68
3          C1-O2-C3-C4 -176°; O2-C3-C4-N5 177°; C6-C8-C9-O10 -35°; C8-C9-O10-H21 66°                                   4.75
4          C1-O2-C3-C4 178°; O2-C3-C4-N5 -68°; C6-C8-C9-O10 -168°; C8-C9-O10-H21 -72°                                  9.08

COC[C@@H]1NC(=O)[C@H]1CO:

conformer  shape                                                                      energy above the lowest (kJ/mol)
1          C1-O2-C3-C4 177°; O2-C3-C4-N5 -69°; C6-C8-C9-O10 -67°; C8-C9-O10-H21 51°   0.00
2          C1-O2-C3-C4 178°; O2-C3-C4-N5 -69°; C6-C8-C9-O10 45°; C8-C9-O10-H21 -72°   0.15
3          C1-O2-C3-C4 178°; O2-C3-C4-N5 172°; C6-C8-C9-O10 44°; C8-C9-O10-H21 -73°   2.35
4          C1-O2-C3-C4 -80°; O2-C3-C4-N5 -67°; C6-C8-C9-O10 47°; C8-C9-O10-H21 -72°   6.05
5          C1-O2-C3-C4 178°; O2-C3-C4-N5 -70°; C6-C8-C9-O10 56°; C8-C9-O10-H21 -157°  7.01

COC[C@@H]1C(=O)N[C@@H]1COC:

conformer  shape                                                                       energy above the lowest (kJ/mol)
1          C1-O2-C3-C4 -171°; O2-C3-C4-C5 50°; N7-C8-C9-O10 75°; C8-C9-O10-C11 -178°   0.00
2          C1-O2-C3-C4 77°; O2-C3-C4-C5 167°; N7-C8-C9-O10 67°; C8-C9-O10-C11 -179°    0.94
3          C1-O2-C3-C4 -176°; O2-C3-C4-C5 47°; N7-C8-C9-O10 -170°; C8-C9-O10-C11 175°  1.19
4          C1-O2-C3-C4 179°; O2-C3-C4-C5 171°; N7-C8-C9-O10 -43°; C8-C9-O10-C11 -177°  1.80